## Calculated bond dissociation enthalpies (gas phase, 298.15 K, some bonds left out, ±0.4 kcal/mol)

### O=C1CC1S

bond	radicals formed	bond dissociation enthalpy (kcal/mol)
C-H	O=C1C[C]1S + hydrogen atom, [H]	90.4
S-H	O=C1CC1[S] + hydrogen atom, [H]	82.0

### COCC(=O)CN(C)C

bond	radicals formed	bond dissociation enthalpy (kcal/mol)
C-H	[CH2]OCC(=O)CN(C)C + hydrogen atom, [H]	97.3
C-H	[CH2]N(C)CC(=O)COC + hydrogen atom, [H]	92.6
C-H	CO[CH]C(=O)CN(C)C + hydrogen atom, [H]	84.3
C-O	methyl radical, [CH3] + CN(C)CC(=O)C[O]	82.6
C-N	C[N]CC(=O)COC + methyl radical, [CH3]	78.6
C-O	methoxy radical, C[O] + [CH2]C(=O)CN(C)C	76.7
C-C	[CH2]OC + CN(C)C[C]=O	76.7
C-H	COCC(=O)[CH]N(C)C + hydrogen atom, [H]	75.8
C-C	COC[C]=O + [CH2]N(C)C	74.0
C-N	[CH2]C(=O)COC + C[N]C	71.3

### NCCCS

bond	radicals formed	bond dissociation enthalpy (kcal/mol)
N-H	[NH]CCCS + hydrogen atom, [H]	100.0
C-H	NC[CH]CS + hydrogen atom, [H]	98.0
C-H	NCC[CH]S + hydrogen atom, [H]	93.7
C-H	N[CH]CCS + hydrogen atom, [H]	92.0
S-H	NCCC[S] + hydrogen atom, [H]	86.6
C-N	amino radical, [NH2] + [CH2]CCS	86.0
C-C	[CH2]CN + [CH2]S	84.0
C-C	[CH2]N + [CH2]CS	81.8
C-S	[CH2]CCN + sulfanyl radical, [SH]	75.3